Computed bonds broken and formed (isolated molecules, 298.15 K, bond dissociation enthalpies in kcal/mol, ±0.5 kcal/mol):

CN(C)CC(O)O + S (hydrogen sulfide) -> OC(O)S + CN(C)C (trimethylamine): ΔH 8.9 kcal/mol
  broken: C-C in CN(C)CC(O)O 84.5, S-H in S (hydrogen sulfide) 90.9
  formed: C-S in OC(O)S 74.1, C-H in CN(C)C (trimethylamine) 92.4